## Dissociation curves, computed (gas phase, molecules kept rigid in the shapes that they have in contact, zero with the same shapes far apart, ±0.4 kJ/mol)

### O=C=CF and 2-pyridone, O=c1cccc[nH]1, C···O

| distance (Å) | energy (kJ/mol) |
| --- | --- |
| 2.33 | -17.4 |
| 2.53 | -27.0 |
| 2.73 | -29.2 |
| 2.93 | -27.8 |
| 3.13 | -24.9 |
| 3.43 | -20.1 |
| 3.73 | -15.8 |
| 4.23 | -10.7 |
| 4.73 | -7.4 |
| 5.73 | -3.7 |
| 6.73 | -2.1 |
| 8.73 | -1.0 |

### dimethyl sulfide, CSC and isobutane, CC(C)C, S···C

| distance (Å) | energy (kJ/mol) |
| --- | --- |
| 3.56 | -5.0 |
| 3.76 | -9.1 |
| 3.96 | -10.1 |
| 4.16 | -9.6 |
| 4.36 | -8.5 |
| 4.66 | -6.5 |
| 4.96 | -4.8 |
| 5.46 | -2.8 |
| 5.96 | -1.7 |
| 6.96 | -0.7 |
| 7.96 | -0.3 |
| 9.96 | -0.1 |

### butane, CCCC and fluorine, FF, C···F

| distance (Å) | energy (kJ/mol) |
| --- | --- |
| 2.89 | -1.1 |
| 3.09 | -3.3 |
| 3.29 | -3.8 |
| 3.49 | -3.5 |
| 3.69 | -3.0 |
| 3.99 | -2.2 |
| 4.29 | -1.5 |
| 4.79 | -0.8 |
| 5.29 | -0.5 |
| 6.29 | -0.1 |
| 7.29 | -0.1 |
| 9.29 | 0.0 |

### CCC(=O)NO and acetaldehyde, CC=O, H···O

| distance (Å) | energy (kJ/mol) |
| --- | --- |
| 1.45 | -11.3 |
| 1.65 | -32.7 |
| 1.85 | -37.2 |
| 2.05 | -34.9 |
| 2.25 | -30.2 |
| 2.55 | -23.0 |
| 2.85 | -17.2 |
| 3.35 | -10.7 |
| 3.85 | -7.0 |
| 4.85 | -3.5 |
| 5.85 | -2.0 |
| 7.85 | -0.9 |

### C=CCC[SiH3] and c1cnc[nH]1, C···N

| distance (Å) | energy (kJ/mol) |
| --- | --- |
| 2.90 | -8.4 |
| 3.10 | -17.0 |
| 3.30 | -18.9 |
| 3.50 | -17.8 |
| 3.70 | -15.6 |
| 4.00 | -11.8 |
| 4.30 | -8.7 |
| 4.80 | -5.0 |
| 5.30 | -2.9 |
| 6.30 | -1.1 |
| 7.30 | -0.5 |
| 9.30 | -0.1 |

### CN(C)CC=N and methyl formate, COC=O, N···C

| distance (Å) | energy (kJ/mol) |
| --- | --- |
| 3.02 | -10.3 |
| 3.22 | -16.8 |
| 3.42 | -18.3 |
| 3.62 | -17.4 |
| 3.82 | -15.6 |
| 4.12 | -12.5 |
| 4.42 | -9.7 |
| 4.92 | -6.3 |
| 5.42 | -4.2 |
| 6.42 | -1.9 |
| 7.42 | -1.1 |
| 9.42 | -0.4 |